A distorted molecule, calculated positions (Å) and forces (eV/Å, ±0.009). Atoms in the order of the SMILES, hydrogens last

# C=C(/C=C\CF)CN

Energy above the relaxed shape: 0.343 eV

18
positions, forces
C -0.698 -1.304 -0.966 -0.436 0.826 -0.403
C -0.305 -0.815 0.228 -0.719 -0.062 -1.662
C -0.769 0.506 0.669 0.488 -0.276 0.762
C -0.765 1.654 -0.012 -0.028 -0.380 -0.309
C -0.321 1.797 -1.436 -1.509 1.182 0.733
F 0.352 2.983 -1.551 0.892 1.009 0.014
C 0.579 -1.629 1.108 -0.941 2.624 3.124
N 1.854 -0.954 1.437 -1.062 -1.155 1.228
H -1.377 -0.761 -1.669 0.640 -0.465 0.866
H -0.346 -2.260 -1.298 0.080 -0.406 -0.124
H -1.052 0.524 1.713 -0.202 0.199 0.154
H -1.153 2.550 0.464 0.140 -0.064 -0.158
H 0.315 1.035 -1.787 0.515 -1.113 -0.340
H -1.195 1.958 -2.066 -0.090 -0.609 -0.217
H 0.026 -1.747 2.103 0.696 -0.182 -1.207
H 0.752 -2.565 0.693 0.444 -1.671 -0.663
H 2.304 -0.840 0.585 1.305 0.605 -1.622
H 1.731 -0.053 1.878 -0.213 -0.061 -0.176